# Calculated conformers (isolated molecules, atoms numbered as in the SMILES, hydrogens last, ±0.004 eV)

## C#Cc1cc(Cc2ccccc2)ccn1

conformer  shape                               relative energy (eV)
1          C4-C5-C6-C7 131°; C5-C6-C7-C8 114°  0.000
2          C4-C5-C6-C7 147°; C5-C6-C7-C8 -64°  0.000
3          C4-C5-C6-C7 -4°; C5-C6-C7-C8 91°    0.002
4          C4-C5-C6-C7 47°; C5-C6-C7-C8 62°    0.003
5          C4-C5-C6-C7 61°; C5-C6-C7-C8 65°    0.006

## CC[C@@H]1CC(=O)N(Br)C1

conformer  shape              relative energy (eV)
1          C1-C2-C3-C4 -64°   0.000
2          C1-C2-C3-C4 180°   0.001
3          C1-C2-C3-C4 -176°  0.029
4          C1-C2-C3-C4 -70°   0.030
5          C1-C2-C3-C4 58°    0.039

## Cc1ccc(/C=C/C(=O)Cc2ccco2)cc1

conformer  shape                                                                       relative energy (eV)
1          C4-C5-C6-C7 175°; C6-C7-C8-O9 0°; C7-C8-C10-C11 56°; C8-C10-C11-C12 86°     0.000
2          C4-C5-C6-C7 -3°; C6-C7-C8-O9 -3°; C7-C8-C10-C11 -50°; C8-C10-C11-C12 -80°   0.001
3          C4-C5-C6-C7 176°; C6-C7-C8-O9 -180°; C7-C8-C10-C11 71°; C8-C10-C11-C12 59°  0.001
4          C4-C5-C6-C7 -175°; C6-C7-C8-O9 2°; C7-C8-C10-C11 41°; C8-C10-C11-C12 -119°  0.002
5          C4-C5-C6-C7 -9°; C6-C7-C8-O9 -180°; C7-C8-C10-C11 71°; C8-C10-C11-C12 63°   0.005